Calculated reaction energies (isolated molecules, 298.15 K, ±0.6 kcal/mol):

reaction: ΔH (kcal/mol)
ONc1ccccc1F + nitric acid, O[N+](=O)[O-] = O=[N+]([O-])c1cccc(NO)c1F + water, O: -23.3
ONc1ccccc1F + chlorine, ClCl = ONc1cc(Cl)ccc1F + hydrogen chloride, Cl: -28.7
O=[N+]([O-])CO[SiH3] + 3 hydrogen, [H][H] = NCO[SiH3] + 2 water, O: -108.0
O=[N+]([O-])CO[SiH3] + chlorine, ClCl = O=[N+]([O-])C(Cl)O[SiH3] + hydrogen chloride, Cl: -27.4
CC(O)(C#N)C(F)(F)F + methane, C = CC(F)(F)F + CC(O)C#N: -2.2
CC(O)(C#N)C(F)(F)F = C=C(C#N)C(F)(F)F + water, O: 11.4
CC=CC(=O)CC + water, O = CCC(=O)CC(C)O: -10.1
CC=CC(=O)CC + hydrogen, [H][H] = CCCC(=O)CC: -26.7
FC1Cc2nnoc2C1 + chlorine, ClCl = FC1Cc2nnoc2C1Cl + hydrogen chloride, Cl: -25.8
FC1Cc2nnoc2C1 + chlorine, ClCl = FC1(Cl)Cc2nnoc2C1 + hydrogen chloride, Cl: -30.1
CCC1CC(C)OC1=O + chlorine, ClCl = CCC1C(=O)OC(C)C1Cl + hydrogen chloride, Cl: -29.2
CCC1CC(C)OC1=O + methane, C = ethane, CC + CC1CC(C)C(=O)O1: 2.8
C#CN1CC(S)CC1=O + hydrogen, [H][H] = C=CN1CC(S)CC1=O: -51.8
C#CN1CC(S)CC1=O + chlorine, ClCl = C#CN1CC(S)C(Cl)C1=O + hydrogen chloride, Cl: -25.8
Cc1csc(C#N)n1 + water, O = Cc1csc(C(N)=O)n1: -25.4
Cc1csc(C#N)n1 + chlorine, ClCl = N#Cc1nc(CCl)cs1 + hydrogen chloride, Cl: -24.7